Enthalpies of isomers (calculated, isolated molecules, 298.15 K):

C7H6N4 (±2 kJ/mol)

| isomer | ΔH relative to the lowest isomer listed (kJ/mol) |
| --- | --- |
| Cc1nncc2nnccc12 | 220.8 |
| Nc1cncc2cncnc12 | 17.3 |
| Cc1ccnc2nncnc12 | 133.3 |
| Nc1ccc2nccnc2n1 | 0.0 |
| c1cc(-c2cnn[nH]2)ccn1 | 131.3 |
| [N-]=[N+]=N/C=C/c1ccncc1 | 251.1 |
| Cc1cnnc2ncncc12 | 139.8 |
| Nc1cnc2cnccc2n1 | 5.8 |

C9H13NS (±0.9 kJ/mol)

| isomer | ΔH relative to the lowest isomer listed (kJ/mol) |
| --- | --- |
| C#CC/C=C/N[C@@H](C=C)SC | 4.3 |
| C#CC/C=C\N[C@@H](C=C)SC | 0.0 |

C15H16N4O3S (±4 kJ/mol)

| isomer | ΔH relative to the lowest isomer listed (kJ/mol) |
| --- | --- |
| O=C(O)c1ccnc([C@@H](O)c2ncc3c(n2)CCSCCC3)n1 | 0.0 |
| C#Cc1cccc2c1N[C@@H](NS(=O)(=O)c1cc(OC)n[nH]1)CC2 | 296.7 |
| C#CCOC(=O)N(Cc1ccccc1CO)c1nc(NC)ns1 | 191.7 |
| C=C(CN(c1ccccn1)S(=O)(=O)c1ccncc1)NC(C)=O | 104.3 |